Bond dissociation enthalpies, computed (gas phase, 298.15 K, ±0.02 eV)

CC(=O)Nc1cc(-c2cccs2)on1

| bond | radicals formed | bond dissociation enthalpy (eV) |
| --- | --- | --- |
| C-C | CC(=O)Nc1c[c]on1 + [c]1cccs1 | 5.677 |
| C-H | CC(=O)Nc1[c]c(-c2cccs2)on1 + [H] (hydrogen atom) | 5.301 |
| C-H | CC(=O)Nc1cc(-c2cc[c]s2)on1 + [H] (hydrogen atom) | 5.115 |
| C-H | CC(=O)Nc1cc(-c2[c]ccs2)on1 + [H] (hydrogen atom) | 5.045 |
| C-N | CC([NH])=O + [c]1cc(-c2cccs2)on1 | 5.039 |
| C-H | CC(=O)Nc1cc(-c2c[c]cs2)on1 + [H] (hydrogen atom) | 5.025 |
| N-H | CC(=O)[N]c1cc(-c2cccs2)on1 + [H] (hydrogen atom) | 4.435 |
| C-H | [CH2]C(=O)Nc1cc(-c2cccs2)on1 + [H] (hydrogen atom) | 4.260 |
| C-C | [CH3] (methyl radical) + O=[C]Nc1cc(-c2cccs2)on1 | 3.888 |
| C-N | C[C]=O (acetyl radical) + [NH]c1cc(-c2cccs2)on1 | 3.769 |

CC(=O)Nc1cc(Br)no1

| bond | radicals formed | bond dissociation enthalpy (eV) |
| --- | --- | --- |
| C-H | CC(=O)Nc1[c]c(Br)no1 + [H] (hydrogen atom) | 5.369 |
| C-N | CC([NH])=O + Brc1c[c]on1 | 5.116 |
| C-H | [CH2]C(=O)Nc1cc(Br)no1 + [H] (hydrogen atom) | 4.246 |
| N-H | CC(=O)[N]c1cc(Br)no1 + [H] (hydrogen atom) | 4.127 |
| C-C | [CH3] (methyl radical) + O=[C]Nc1cc(Br)no1 | 3.935 |
| C-Br | CC(=O)Nc1c[c]no1 + [Br] (bromine atom) | 3.591 |
| C-N | C[C]=O (acetyl radical) + [NH]c1cc(Br)no1 | 3.441 |